**Computed enthalpies of isomers (isolated molecules, 298.15 K)**

**C9H22N3PS (±0.01 eV)**

isomer	relative enthalpy (eV)
CSC[P@@](C)[C@@H]1C[C@](CN)(N(C)C)N1	0.000
CSC[P@@](C)[C@H]1C[C@](CN)(N(C)C)N1	0.072
CSC[P@@](C)[C@H]1C[C@@](CN)(N(C)C)N1	0.084
CSC[P@@](C)[C@@H]1C[C@@](CN)(N(C)C)N1	0.086

**C17H25BrN2O3S (±0.04 eV)**

isomer	relative enthalpy (eV)
CC(=O)Nc1ncc(S(C)(=O)=O)cc1CCC[C@@H]1CCCC[C@H]1Br	0.000
COc1cccc(CO)c1NC(=O)N[C@@]1(Br)CCSC[C@H]1C(C)C	0.395
CC(C)(C/C=N/O)[C@@]1(Br)CCCC[C@H]1S(=O)(=O)Nc1ccccc1	2.361